Electron affinities of radicals, calculated (gas phase, 298.15 K, ±0.6 kcal/mol):

radical	anion	electron affinity (kcal/mol)
CCc1cccc(S(=O)(=O)[N]CC#N)c1	CCc1cccc(S(=O)(=O)[N-]CC#N)c1	85.5
CCc1cccc(S(=O)(=O)N[CH]C#N)c1	CCc1cccc(S(=O)(=O)N[CH-]C#N)c1	49.3
CCc1cccc(S(=O)(=O)[N]CC(C)(C)C)c1	CCc1cccc(S(=O)(=O)[N-]CC(C)(C)C)c1	72.2